A distorted molecule, calculated positions (Å) and forces (kJ/mol/Å, ±0.9). Atoms in the order of the SMILES, hydrogens last

# CCCOC(=O)/C=C\[SiH3]

Energy above the relaxed shape: 27.5 kJ/mol

atom x y z Fx Fy Fz
C1 -0.435 -1.074 -3.179 40.3 28.4 -204.1
C2 0.481 -1.792 -2.234 -121.5 -197.3 13.1
C3 0.907 -0.959 -1.096 185.6 155.9 67.1
O4 -0.215 -0.586 -0.315 -79.4 11.3 12.6
C5 0.021 0.217 0.738 -230.4 -82.8 -26.5
O6 1.094 0.623 1.035 167.4 73.8 48.7
C7 -1.254 0.505 1.494 142.3 58.2 30.6
C8 -1.186 1.308 2.578 113.6 -11.1 -98.0
Si9 0.418 2.137 3.224 -111.6 -99.1 50.3
H10 -0.765 -1.692 -4.056 38.4 25.2 87.7
H11 0.114 -0.221 -3.639 -49.0 -31.0 38.6
H12 -1.324 -0.724 -2.707 -49.4 36.3 40.5
H13 -0.055 -2.707 -1.848 53.5 77.4 -21.1
H14 1.337 -2.171 -2.772 41.5 1.9 -2.6
H15 1.433 -0.028 -1.442 -57.0 -60.5 10.8
H16 1.637 -1.406 -0.412 -14.1 -36.0 -29.1
H17 -2.144 0.068 1.112 -57.5 -25.3 -16.6
H18 -2.097 1.544 3.066 -75.5 9.3 47.9
H19 -0.078 2.862 4.420 14.6 13.8 -9.2
H20 1.027 3.027 2.287 28.4 57.1 -48.7
H21 1.339 1.104 3.692 19.7 -5.4 8.0

Bond to hydrogen, length, relaxed length, force on H away from its neighbour:
C1–H10 1.122 1.087 -93.7
C1–H11 1.114 1.089 -63.8
C1–H12 1.066 1.088 71.1
C2–H13 1.129 1.091 -95.4
C2–H14 1.080 1.091 33.5
C3–H15 1.124 1.090 -80.1
C3–H16 1.096 1.088 -12.9
C7–H17 1.063 1.082 64.5
C8–H18 1.060 1.085 89.0
Si9–H19 1.484 1.481 -5.6
Si9–H20 1.429 1.471 79.6
Si9–H21 1.461 1.470 18.8